**Computed bond strengths (gas phase, 298.15 K, some bonds left out, ±0.4 kcal/mol)**

**Nc1cc(C=O)no1**

bond: radicals formed; bond dissociation enthalpy (kcal/mol)
C-N: amino radical ([NH2]) + O=Cc1c[c]on1; 113.9
C-C: Nc1c[c]no1 + formyl radical ([CH]=O); 100.6
N-H: [NH]c1cc(C=O)no1 + hydrogen atom ([H]); 88.8
C-H: Nc1[c]c(C=O)no1 + hydrogen atom ([H]); 123.3
C-H: Nc1cc([C]=O)no1 + hydrogen atom ([H]); 92.9

**Nc1cc(CO)no1**

C-N: amino radical ([NH2]) + OCc1c[c]on1; 112.6
C-C: Nc1c[c]no1 + [CH2]O; 104.0
C-O: [CH2]c1cc(N)on1 + hydroxyl radical ([OH]); 84.3
N-H: [NH]c1cc(CO)no1 + hydrogen atom ([H]); 87.9
C-H: Nc1cc([CH]O)no1 + hydrogen atom ([H]); 86.8
O-H: Nc1cc(C[O])no1 + hydrogen atom ([H]); 106.0

**Nc1cc(Cl)on1**

C-N: amino radical ([NH2]) + Clc1c[c]no1; 110.3
C-Cl: Nc1c[c]on1 + chlorine atom ([Cl]); 99.2
N-H: [NH]c1cc(Cl)on1 + hydrogen atom ([H]); 95.2
C-H: Nc1[c]c(Cl)on1 + hydrogen atom ([H]); 122.2

**Nc1cc(F)no1**

C-N: amino radical ([NH2]) + Fc1c[c]on1; 113.8
C-F: Nc1c[c]no1 + fluorine atom ([F]); 127.4
N-H: [NH]c1cc(F)no1 + hydrogen atom ([H]); 88.2
C-H: Nc1[c]c(F)no1 + hydrogen atom ([H]); 123.3

**Nc1cc(N)on1**

C-N: amino radical ([NH2]) + Nc1c[c]no1; 109.3
C-N: Nc1c[c]on1 + amino radical ([NH2]); 112.1
N-H: [NH]c1cc(N)on1 + hydrogen atom ([H]); 93.9
C-H: Nc1[c]c(N)on1 + hydrogen atom ([H]); 121.6
N-H: [NH]c1cc(N)no1 + hydrogen atom ([H]); 86.6

**Nc1cc(S)no1**

C-N: amino radical ([NH2]) + Sc1c[c]on1; 112.8
C-S: Nc1c[c]no1 + sulfanyl radical ([SH]); 91.4
N-H: [NH]c1cc(S)no1 + hydrogen atom ([H]); 87.6
C-H: Nc1[c]c(S)no1 + hydrogen atom ([H]); 122.3
S-H: Nc1cc([S])no1 + hydrogen atom ([H]); 84.2

**O=C(O)c1cc(F)on1**

C-O: O=[C]c1cc(F)on1 + hydroxyl radical ([OH]); 109.8
C-C: O=[C]O + Fc1c[c]no1; 105.9
C-F: O=C(O)c1c[c]on1 + fluorine atom ([F]); 129.4
O-H: [O]C(=O)c1cc(F)on1 + hydrogen atom ([H]); 111.9
C-H: O=C(O)c1[c]c(F)on1 + hydrogen atom ([H]); 124.6

**O=C(O)c1cc(O)no1**

C-O: O=[C]c1cc(O)no1 + hydroxyl radical ([OH]); 109.8
C-C: O=[C]O + Oc1c[c]on1; 108.2
C-O: O=C(O)c1c[c]no1 + hydroxyl radical ([OH]); 117.9
O-H: [O]C(=O)c1cc(O)no1 + hydrogen atom ([H]); 111.8
C-H: O=C(O)c1[c]c(O)no1 + hydrogen atom ([H]); 123.5
O-H: [O]c1cc(C(=O)O)on1 + hydrogen atom ([H]); 95.0